# Torsional profiles, calculated (isolated molecules, the rest relaxed at each angle, atoms numbered as in the SMILES, hydrogens last, machine-learned potential, ±0.4 kJ/mol)

## Cc1ccc([C@@H](C)Br)cc1

C4-C5-C6-C7 angle (degrees): torsional energy (kJ/mol)
- 0: 3
- 15: 6
- 30: 10
- 45: 11
- 60: 8
- 75: 6
- 90: 3
- 105: 1
- 120: 0
- 135: 0
- 150: 1
- 165: 2
- 180: 4
- 195: 7
- 210: 10
- 225: 11
- 240: 8
- 255: 6
- 270: 4
- 285: 2
- 300: 0
- 315: 0
- 330: 1
- 345: 2

## F[SiH2]OCBr

Si2-O3-C4-Br5 angle (degrees): torsional energy (kJ/mol)
- 0: 5
- 15: 4
- 30: 2
- 45: 1
- 60: 0
- 75: 0
- 90: 2
- 105: 3
- 120: 5
- 135: 6
- 150: 7
- 165: 9
- 180: 10
- 195: 9
- 210: 7
- 225: 6
- 240: 5
- 255: 3
- 270: 2
- 285: 0
- 300: 0
- 315: 1
- 330: 2
- 345: 4

## FC(F)(F)c1ccc(C=S)cc1

C7-C8-C9-S10 angle (degrees): torsional energy (kJ/mol)
- 0: 0
- 15: 1
- 30: 5
- 45: 11
- 60: 19
- 75: 26
- 90: 29
- 105: 26
- 120: 18
- 135: 11
- 150: 5
- 165: 1
- 180: 0
- 195: 1
- 210: 5
- 225: 11
- 240: 18
- 255: 26
- 270: 29
- 285: 26
- 300: 19
- 315: 11
- 330: 5
- 345: 1

## C=C(C)[C@@H](F)Cl

C1-C2-C4-F5 angle (degrees): torsional energy (kJ/mol)
- 0: 2
- 15: 5
- 30: 10
- 45: 16
- 60: 18
- 75: 13
- 90: 7
- 105: 2
- 120: 0
- 135: 0
- 150: 4
- 165: 9
- 180: 14
- 195: 12
- 210: 9
- 225: 7
- 240: 7
- 255: 9
- 270: 12
- 285: 15
- 300: 15
- 315: 12
- 330: 7
- 345: 3

## [SiH3]c1ccc(-c2cccs2)o1

C4-C5-C6-C7 angle (degrees): torsional energy (kJ/mol)
- 0: 1
- 15: 1
- 30: 3
- 45: 6
- 60: 9
- 75: 13
- 90: 14
- 105: 13
- 120: 10
- 135: 5
- 150: 2
- 165: 1
- 180: 0
- 195: 1
- 210: 2
- 225: 5
- 240: 10
- 255: 13
- 270: 14
- 285: 13
- 300: 9
- 315: 6
- 330: 3
- 345: 1

## CP(C)[C@@H]1CNC1=O

C1-P2-C4-C5 angle (degrees): torsional energy (kJ/mol)
- 0: 22
- 15: 18
- 30: 12
- 45: 5
- 60: 0
- 75: 1
- 90: 6
- 105: 11
- 120: 14
- 135: 13
- 150: 8
- 165: 4
- 180: 4
- 195: 8
- 210: 15
- 225: 22
- 240: 26
- 255: 23
- 270: 18
- 285: 13
- 300: 9
- 315: 9
- 330: 15
- 345: 21